**Reaction energies (computed, isolated molecules, 298.15 K, ±3 kJ/mol)**

reaction	type	ΔH (kJ/mol)	Gibbs energy of reaction (kJ/mol)	log10 K
CC(=O)O + CCN(C)C(=O)CN -> CCN(C)C(=O)CNC(C)=O + O	reverse of the hydrolysis of the C(=O)-N bond	-31.9	-24.3	4.3
CCN(C)C=O + CCNC(C)=O -> CCN(C)C(=O)CNC(C)=O + C	reverse of the exchange of groups with methane	-34.2	-23.7	4.2
CC(=O)NCC(=O)N(C)C(C)Cl + Cl -> CCN(C)C(=O)CNC(C)=O + ClCl	reverse of the chlorination of a saturated carbon	131.3	125.3	-21.9
CCN(C)C(=O)C(Cl)NC(C)=O + Cl -> CCN(C)C(=O)CNC(C)=O + ClCl	reverse of the chlorination of a saturated carbon	121.7	118.2	-20.7
CC(=O)NCC(=O)O + CCNC -> CCN(C)C(=O)CNC(C)=O + O	reverse of the hydrolysis of the C(=O)-N bond	-33.9	-27.9	4.9
CC(=O)O + CCN(C)C(=O)CO -> CCN(C)C(=O)COC(C)=O + O	reverse of the hydrolysis of the C(=O)-O bond	0.8	8.1	-1.4
CCN(C)C(C)=O + COC(C)=O -> CCN(C)C(=O)COC(C)=O + C	reverse of the exchange of groups with methane	-11.6	1.9	-0.3
CCN(CCl)C(=O)COC(C)=O + Cl -> CCN(C)C(=O)COC(C)=O + ClCl	reverse of the chlorination of a saturated carbon	126.7	122.6	-21.5
CCN(C)C(=O)C(Cl)OC(C)=O + Cl -> CCN(C)C(=O)COC(C)=O + ClCl	reverse of the chlorination of a saturated carbon	112.6	110.3	-19.3
CC(=O)OCC(=O)O + CCNC -> CCN(C)C(=O)COC(C)=O + O	reverse of the hydrolysis of the C(=O)-N bond	-27.8	-20.6	3.6
CC + CCN(C)C(=O)COC=O -> CCN(C)C(=O)COC(C)=O + C	reverse of the exchange of groups with methane	-44.2	-42.2	7.4
CCN(CCl)C(=O)CS + Cl -> CCN(C)C(=O)CS + ClCl	reverse of the chlorination of a saturated carbon	130.7	126.9	-22.2
CCNC + O=C(O)CS -> CCN(C)C(=O)CS + O	reverse of the hydrolysis of the C(=O)-N bond	-30.4	-24.6	4.3
CC(Cl)N(C)C(=O)CS + Cl -> CCN(C)C(=O)CS + ClCl	reverse of the chlorination of a saturated carbon	135.5	129.8	-22.7
CCN(C)C=O + CCS -> CCN(C)C(=O)CS + C	reverse of the exchange of groups with methane	-21.4	-13.1	2.3
CC + CN(C)C(=O)CS -> CCN(C)C(=O)CS + C	reverse of the exchange of groups with methane	-18.9	-14.6	2.6
CC + CSCC(=O)N(C)C -> CCN(C)C(=O)CSC + C	reverse of the exchange of groups with methane	-19.4	-14.0	2.4
CCN(C)C(=O)CS(C)=O + O -> CCN(C)C(=O)CSC + OO	reverse of the oxidation of the sulfur atom with hydrogen peroxide	221.8	213.6	-37.4
CCN(CCl)C(=O)CSC + Cl -> CCN(C)C(=O)CSC + ClCl	reverse of the chlorination of a saturated carbon	131.1	127.9	-22.4
CSCC(=O)N(C)C(C)Cl + Cl -> CCN(C)C(=O)CSC + ClCl	reverse of the chlorination of a saturated carbon	136.0	130.9	-22.9
CCNC + CSCC(=O)O -> CCN(C)C(=O)CSC + O	reverse of the hydrolysis of the C(=O)-N bond	-31.1	-25.4	4.4
CCN(C)C(=O)Cc1ccc(Cl)s1 + Cl -> CCN(C)C(=O)Cc1cccs1 + ClCl	reverse of the chlorination of the aromatic ring	105.6	103.3	-18.1
CCN(C)C(C)=O + Cc1cccs1 -> CCN(C)C(=O)Cc1cccs1 + C	reverse of the exchange of groups with methane	-10.8	3.6	-0.6
CCN(C)C(=O)Cc1cc([N+](=O)[O-])cs1 + O -> CCN(C)C(=O)Cc1cccs1 + O[N+](=O)[O-]	reverse of the nitration of the aromatic ring with nitric acid	120.2	114.9	-20.1
CCN(C)C=O + CCc1cccs1 -> CCN(C)C(=O)Cc1cccs1 + C	reverse of the exchange of groups with methane	-26.2	-13.6	2.4
CCN(C)C(=O)C(Cl)c1cccs1 + Cl -> CCN(C)C(=O)Cc1cccs1 + ClCl	reverse of the chlorination of a saturated carbon	106.1	103.1	-18.1
CCN(C)C(=O)Cc1ccc([N+](=O)[O-])s1 + O -> CCN(C)C(=O)Cc1cccs1 + O[N+](=O)[O-]	reverse of the nitration of the aromatic ring with nitric acid	111.9	105.1	-18.4
CCN(C)C(=O)Cc1sccc1Cl + Cl -> CCN(C)C(=O)Cc1cccs1 + ClCl	reverse of the chlorination of the aromatic ring	122.8	119.6	-20.9
CCNC + O=C(O)Cc1cccs1 -> CCN(C)C(=O)Cc1cccs1 + O	reverse of the hydrolysis of the C(=O)-N bond	-32.7	-24.3	4.3
CC(=O)N(C)C(C)Cl + Cl -> CCN(C)C(C)=O + ClCl	reverse of the chlorination of a saturated carbon	136.6	130.7	-22.9
CC + CCN(C)C=O -> CCN(C)C(C)=O + C	reverse of the exchange of groups with methane	-26.3	-23.8	4.2
CCN(C)C(=O)CCl + Cl -> CCN(C)C(C)=O + ClCl	reverse of the chlorination of a saturated carbon	104.6	101.4	-17.8
CC(=O)O + CCNC -> CCN(C)C(C)=O + O	reverse of the hydrolysis of the C(=O)-N bond	-22.1	-16.4	2.9
CC + CC(=O)N(C)C -> CCN(C)C(C)=O + C	reverse of the exchange of groups with methane	-18.3	-13.2	2.3